**Calculated conformers (isolated molecules, atoms numbered as in the SMILES, hydrogens last, ±0.1 kcal/mol)**

CC(=O)[C@H](C)CC(=O)O:

conformer: shape, energy above the lowest (kcal/mol)
1: C1-C2-C4-C5 -96°; C2-C4-C6-C7 -64°; C4-C6-C7-O8 -1°; C6-C7-O9-H19 -179°, 0.00
2: C1-C2-C4-C5 -76°; C2-C4-C6-C7 -167°; C4-C6-C7-O8 13°; C6-C7-O9-H19 -178°, 1.56
3: C1-C2-C4-C5 -16°; C2-C4-C6-C7 62°; C4-C6-C7-O8 -8°; C6-C7-O9-H19 178°, 1.72
4: C1-C2-C4-C5 -87°; C2-C4-C6-C7 -59°; C4-C6-C7-O8 165°; C6-C7-O9-H19 180°, 2.11
5: C1-C2-C4-C5 -55°; C2-C4-C6-C7 -76°; C4-C6-C7-O8 -104°; C6-C7-O9-H19 -5°; hydrogen bond O9-H···O3 1.84 Å, 3.00

C#CCNc1cccc([N+](=O)[O-])c1:

1: C2-C3-N4-C5 -61°; C3-N4-C5-C6 163°; C8-C9-N10-O11 -180°, 0.00
2: C2-C3-N4-C5 -61°; C3-N4-C5-C6 -18°; C8-C9-N10-O11 179°, 0.13
3: C2-C3-N4-C5 -171°; C3-N4-C5-C6 166°; C8-C9-N10-O11 2°, 0.38
4: C2-C3-N4-C5 -171°; C3-N4-C5-C6 -18°; C8-C9-N10-O11 178°, 0.71
5: C2-C3-N4-C5 -80°; C3-N4-C5-C6 18°; C8-C9-N10-O11 1°, 1.07

COC(=O)c1cccc2[nH]c(C(C)(C)C)nc12:

1: C1-O2-C3-O4 1°; O2-C3-C5-C6 -165°; N10-C11-C12-C13 -1°, 0.00
2: C1-O2-C3-O4 1°; O2-C3-C5-C6 -169°; N10-C11-C12-C13 -58°, 0.24
3: C1-O2-C3-O4 1°; O2-C3-C5-C6 24°; N10-C11-C12-C13 2°, 1.08
4: C1-O2-C3-O4 -1°; O2-C3-C5-C6 -22°; N10-C11-C12-C13 168°, 1.34
5: C1-O2-C3-O4 -1°; O2-C3-C5-C6 -21°; N10-C11-C12-C13 -53°, 1.37